Conformers (computed, isolated molecules, atoms numbered as in the SMILES, hydrogens last, machine-learned potential, ±0.4 kJ/mol):

N[C@](O)(CCc1ccccc1)c1ccc(Cl)cc1:

conformer,shape,energy above the lowest (kJ/mol)
1,H19-N1-C2-O3 53°; N1-C2-O3-H21 62°; N1-C2-C4-C5 179°; C2-C4-C5-C6 -177°; C4-C5-C6-C7 -88°,0.00
2,H19-N1-C2-O3 52°; N1-C2-O3-H21 66°; N1-C2-C4-C5 -62°; C2-C4-C5-C6 177°; C4-C5-C6-C7 -85°,0.71
3,H19-N1-C2-O3 -75°; N1-C2-O3-H21 -39°; N1-C2-C4-C5 177°; C2-C4-C5-C6 83°; C4-C5-C6-C7 -116°,2.06
4,H19-N1-C2-O3 -58°; N1-C2-O3-H21 -73°; N1-C2-C4-C5 49°; C2-C4-C5-C6 60°; C4-C5-C6-C7 62°,2.38
5,H19-N1-C2-O3 -52°; N1-C2-O3-H21 -73°; N1-C2-C4-C5 -61°; C2-C4-C5-C6 178°; C4-C5-C6-C7 -91°,3.36

CCc1cccc(/C=C\CC(C)=O)c1:

conformer,shape,energy above the lowest (kJ/mol)
1,C1-C2-C3-C4 109°; C6-C7-C8-C9 -142°; C8-C9-C10-C11 -102°; C9-C10-C11-C12 -61°,0.00
2,C1-C2-C3-C4 87°; C6-C7-C8-C9 -146°; C8-C9-C10-C11 -101°; C9-C10-C11-C12 -68°,1.15
3,C1-C2-C3-C4 -103°; C6-C7-C8-C9 142°; C8-C9-C10-C11 -145°; C9-C10-C11-C12 171°,3.62
4,C1-C2-C3-C4 -87°; C6-C7-C8-C9 -38°; C8-C9-C10-C11 -146°; C9-C10-C11-C12 170°,3.99
5,C1-C2-C3-C4 -85°; C6-C7-C8-C9 -132°; C8-C9-C10-C11 111°; C9-C10-C11-C12 -85°,4.74

O[C@H](F)CCc1ccccc1:

conformer,shape,energy above the lowest (kJ/mol)
1,H12-O1-C2-F3 -68°; O1-C2-C4-C5 -63°; C2-C4-C5-C6 -61°; C4-C5-C6-C7 103°,0.00
2,H12-O1-C2-F3 75°; O1-C2-C4-C5 71°; C2-C4-C5-C6 -64°; C4-C5-C6-C7 -71°,0.62
3,H12-O1-C2-F3 -66°; O1-C2-C4-C5 56°; C2-C4-C5-C6 177°; C4-C5-C6-C7 90°,2.41
4,H12-O1-C2-F3 82°; O1-C2-C4-C5 -56°; C2-C4-C5-C6 81°; C4-C5-C6-C7 69°,6.87

CN(C)[C@H]1CC[C@H]2[C@H]1C[C@H]1CCCC[C@@]12NO:

conformer,shape,energy above the lowest (kJ/mol)
1,C1-N2-C4-C5 67°; C14-C15-N16-O17 -71°; C15-N16-O17-H43 124°; C9 on C10 equatorial; N16 on C15 axial; C7 on C15 equatorial,0.00
2,C1-N2-C4-C5 49°; C14-C15-N16-O17 -52°; C15-N16-O17-H43 -125°; C9 on C10 equatorial; N16 on C15 axial; C7 on C15 equatorial,0.39
3,C1-N2-C4-C5 78°; C14-C15-N16-O17 -47°; C15-N16-O17-H43 -128°; C9 on C10 equatorial; N16 on C15 axial; C7 on C15 equatorial,2.52
4,C1-N2-C4-C5 160°; C14-C15-N16-O17 -50°; C15-N16-O17-H43 -126°; C9 on C10 equatorial; N16 on C15 axial; C7 on C15 equatorial,2.55
5,C1-N2-C4-C5 -61°; C14-C15-N16-O17 166°; C15-N16-O17-H43 -126°; C9 on C10 equatorial; N16 on C15 axial; C7 on C15 equatorial,11.66

CN(C)[C@H]1CC[C@H]2[C@@H]1C[C@H]1CCCC[C@]12NO:

conformer,shape,energy above the lowest (kJ/mol)
1,C1-N2-C4-C5 -53°; C14-C15-N16-O17 74°; C15-N16-O17-H43 -127°; C9 on C10 axial; N16 on C15 axial; C7 on C15 equatorial,0.00
2,C1-N2-C4-C5 172°; C14-C15-N16-O17 73°; C15-N16-O17-H43 -127°; C9 on C10 axial; N16 on C15 axial; C7 on C15 equatorial,3.57
3,C1-N2-C4-C5 173°; C14-C15-N16-O17 -167°; C15-N16-O17-H43 -124°; C9 on C10 axial; N16 on C15 axial; C7 on C15 equatorial,6.11
4,C1-N2-C4-C5 56°; C14-C15-N16-O17 69°; C15-N16-O17-H43 -124°,6.66

O=[N+]([O-])[C@H]1C[C@H](NS(=O)(=O)c2ncncc2F)CCS1:

conformer,shape,energy above the lowest (kJ/mol)
1,O1-N2-C4-C5 -95°; C5-C6-N7-S8 138°; C6-N7-S8-O9 -177°; N7-S8-C11-N12 -7°; N2 on C4 axial; N7 on C6 equatorial,0.00
2,O1-N2-C4-C5 -63°; C5-C6-N7-S8 93°; C6-N7-S8-O9 -180°; N7-S8-C11-N12 13°; N2 on C4 axial; N7 on C6 equatorial,2.90
3,O1-N2-C4-C5 -80°; C5-C6-N7-S8 150°; C6-N7-S8-O9 25°; N7-S8-C11-N12 100°; N2 on C4 axial; N7 on C6 equatorial,16.88